# Deprotonation enthalpies of CS(=O)(=O)C=CN (calculated, isolated molecules, 298.15 K, machine-learned potential, ±0.019 eV)

ion formed: atom | deprotonation enthalpy (eV)
- CS(=O)(=O)C=C[NH-]: N | 15.081
- [CH2-]S(=O)(=O)C=CN: C | 15.998